**Calculated bonds broken and formed (gas phase, 298.15 K, bond dissociation enthalpies in kJ/mol, from a machine-learned potential, ±2 kJ/mol)**

N#CCC(=O)C=CCS + hydrogen sulfide, S -> N#CCS + O=CC=CCS; broken C-C in N#CCC(=O)C=CCS 310, S-H in hydrogen sulfide, S 380; formed C-S in N#CCS 269, C-H in O=CC=CCS 379; ΔH 690 - 648 = 42 kJ/mol

O=C(C[N+](=O)[O-])C(O)CCO + hydrogen bromide, Br -> O=C(Br)C[N+](=O)[O-] + OCCCO; broken C-C in O=C(C[N+](=O)[O-])C(O)CCO 345, Br-H in hydrogen bromide, Br 365; formed C-Br in O=C(Br)C[N+](=O)[O-] 282, C-H in OCCCO 391; ΔH 710 - 673 = 37 kJ/mol

CSCOC[N+](=O)[O-] + methane, C -> CC[N+](=O)[O-] + CSCO; broken C-O in CSCOC[N+](=O)[O-] 359, C-H in methane, C 438; formed C-C in CC[N+](=O)[O-] 381, O-H in CSCO 437; ΔH 797 - 818 = -21 kJ/mol

Cc1nc2ccc([N+](=O)[O-])cc2[nH]1 + hydrogen, [H][H] -> Cc1nc2ccccc2[nH]1 + O=[NH+][O-]; broken C-N in Cc1nc2ccc([N+](=O)[O-])cc2[nH]1 315, H-H in hydrogen, [H][H] 435; formed C-H in Cc1nc2ccccc2[nH]1 473, N-H in O=[NH+][O-] 294; ΔH 750 - 767 = -17 kJ/mol